Geometry and vibrations (calculated, gas phase, Å, at the energy minimum)

CC(=O)C[C@H](C=O)/C=C\c1cccs1, C11H12O2S

Vibrational wavenumbers, cm⁻¹: 18, 44, 52, 73, 87, 126, 157, 165, 174, 204, 259, 301, 357, 373, 446, 492, 516, 544, 588, 594, 605, 666, 715, 746, 757, 797, 829, 861, 874, 879, 893, 930, 972, 984, 1000, 1069, 1081, 1094, 1095, 1137, 1148, 1192, 1223, 1244, 1261, 1304, 1341, 1379, 1396, 1401, 1413, 1440, 1466, 1474, 1474, 1485, 1562, 1673, 1767, 1773, 2944, 3041, 3042, 3046, 3107, 3115, 3145, 3165, 3166, 3218, 3231, 3256
Zero-point energy: 535 kJ/mol
Entropy at 298.15 K (vibrations below 60 cm^-1 counted as 60): 504.8 J/(mol K)
Rotational constants (GHz): 1.174, 0.327, 0.276

26
CC(=O)C[C@H](C=O)/C=C\c1cccs1
H 0.261 -1.360 -0.570
H 0.398 3.118 -1.303
O 2.408 -0.202 0.404
C 0.665 2.619 -0.355
H 0.152 -3.725 -1.629
H 3.589 0.264 2.597
S -2.938 -1.968 -2.119
C -0.612 -1.726 -1.088
C 1.867 0.355 1.336
C 2.582 0.668 2.617
C -1.782 -1.015 -1.258
C 0.039 1.263 -0.136
H 2.028 0.257 3.462
H -0.179 -0.166 1.458
H -2.174 -4.188 -2.762
C -1.441 1.321 -0.373
C -0.666 -3.022 -1.661
H -3.259 0.516 -0.956
O 1.416 3.146 0.430
H 2.611 1.751 2.741
C 0.401 0.737 1.251
H 0.151 1.473 2.015
C -1.868 -3.289 -2.255
C -2.198 0.320 -0.851
H -1.949 2.241 -0.108
H 0.497 0.612 -0.888

CC(=O)OCC(=O)OCc1ccncc1, C10H11NO4

Vibrational wavenumbers, cm⁻¹: 16, 29, 40, 54, 68, 92, 118, 162, 209, 265, 306, 316, 364, 384, 400, 477, 512, 572, 600, 619, 672, 678, 728, 758, 813, 860, 868, 890, 902, 983, 995, 1005, 1009, 1014, 1026, 1060, 1072, 1093, 1110, 1131, 1220, 1239, 1254, 1255, 1279, 1305, 1309, 1374, 1397, 1410, 1430, 1446, 1469, 1482, 1488, 1499, 1532, 1615, 1650, 1810, 1823, 3068, 3091, 3092, 3146, 3151, 3154, 3173, 3178, 3184, 3192, 3209
Zero-point energy: 533 kJ/mol
Entropy at 298.15 K (vibrations below 60 cm^-1 counted as 60): 506.7 J/(mol K)
Rotational constants (GHz): 1.644, 0.260, 0.248

26
CC(=O)OCC(=O)OCc1ccncc1
H 4.467 -1.028 2.475
H 0.738 0.288 -2.377
C 1.873 0.768 3.216
C 0.105 -1.744 1.004
H -3.171 2.746 -2.139
O -1.084 1.110 -2.617
H -0.539 -0.888 -2.764
C -0.488 -0.263 -0.725
C 0.851 0.123 2.528
C -0.299 0.011 -2.201
H -2.719 2.611 -3.834
H 1.658 1.648 3.808
H -0.161 0.501 2.563
C 1.157 -1.007 1.780
H 0.289 -2.814 1.018
H -0.890 -1.530 1.387
O 0.154 -1.393 -0.395
C -2.412 0.850 -2.672
H -4.207 1.818 -3.244
C 2.482 -1.432 1.758
C -3.185 2.086 -3.005
H 2.774 -2.308 1.194
O -2.870 -0.243 -2.468
C 3.431 -0.715 2.475
O -1.099 0.433 0.038
N 3.146 0.370 3.200